# Computed geometry (gas phase, Å, at the energy minimum)

## CC(=O)[C@]1(NCc2ccccc2)SC[C@@H]([N+](=O)[O-])C[C@@H]1C(C)(C)C, C18H26N2O3S

Rotational constants (GHz): 0.308, 0.161, 0.143

50
C18H26N2O3S
H -1.45 -3.41 -0.60
C 2.52 1.54 -2.21
H -3.61 1.55 2.24
H -2.38 0.61 3.13
C -3.23 -0.45 1.49
H -0.80 1.28 -1.49
N -3.91 -0.14 0.17
C 1.57 -1.92 0.13
C 0.40 0.33 2.35
C -0.40 -3.13 -0.73
H 2.42 0.92 1.98
C -2.11 -1.45 1.35
C 0.13 -3.15 1.70
H 4.44 2.14 -2.94
H -1.22 -0.85 -0.47
C 0.65 2.85 -2.94
H 2.92 0.71 -1.62
H 0.86 -3.95 1.55
C 1.15 1.78 -2.20
H 1.85 1.17 3.65
C 2.88 3.40 -3.69
O -0.08 -0.34 3.25
C -0.24 0.31 0.97
H -0.32 -2.60 -1.68
O -4.72 0.78 0.17
H 3.54 4.03 -4.27
C -0.86 -1.03 0.54
H 1.33 2.26 2.34
H 0.41 -2.58 2.58
H -1.81 -1.69 2.37
O -3.65 -0.84 -0.79
H 0.18 -4.05 -0.81
H -0.41 3.05 -2.94
H 2.13 -2.85 0.02
C 1.51 3.65 -3.69
H 2.03 -1.34 0.93
C -2.79 0.84 2.14
H 1.67 -1.35 -0.80
H -2.51 -2.36 0.90
S -1.54 1.65 1.14
C 1.58 1.23 2.60
N 0.69 0.82 -0.02
C 0.22 0.90 -1.41
H 0.23 -0.10 -1.84
C 0.11 -2.27 0.43
H -4.04 -0.89 2.08
C 3.38 2.34 -2.94
H -0.83 -3.62 1.89
H 1.01 1.74 0.25
H 1.11 4.48 -4.26

## Cc1cnnc(N)c1, C5H7N3

Rotational constants (GHz): 3.983, 1.841, 1.270

15
C5H7N3
H -2.64 0.16 -1.25
C 0.21 0.66 0.19
N 2.59 0.80 0.66
H -2.30 1.42 -0.06
C -0.84 -0.15 -0.13
H 3.46 0.33 0.47
H 2.58 1.77 0.41
C -2.25 0.35 -0.25
H 0.09 1.71 0.39
H -1.32 -2.21 -0.61
C -0.54 -1.51 -0.35
H -2.90 -0.15 0.46
N 1.70 -1.23 0.05
C 1.49 0.06 0.28
N 0.67 -2.02 -0.26

## COC(=O)c1nsnc1S(N)(=O)=O, C4H5N3O4S2

Rotational constants (GHz): 0.803, 0.621, 0.387

18
C4H5N3O4S2
O -0.74 -2.07 0.90
H -1.02 1.94 2.52
O 0.63 1.74 1.27
N -1.76 -1.59 -1.28
H -1.74 -1.75 -2.28
C -0.31 2.56 1.98
C 1.09 0.12 -0.36
S -0.51 -2.25 -0.49
O -1.10 0.90 0.11
S 3.05 -0.51 -1.54
H 0.30 3.15 2.66
N 2.27 0.63 -0.68
N 1.92 -1.68 -1.52
O -0.26 -3.51 -1.08
C 0.08 0.95 0.36
C 0.89 -1.21 -0.84
H -0.84 3.21 1.28
H -1.94 -0.63 -0.99

## O/N=C/[C@H](N[C@H]1NCCCCCO1)c1ccccc1, C14H21N3O2

Rotational constants (GHz): 0.493, 0.234, 0.185

40
C14H21N3O2
H 2.46 -0.48 -3.06
H -0.21 -1.43 4.01
H -2.34 2.46 -4.84
H 1.27 1.23 3.78
H -2.53 0.01 -4.52
H 3.14 -3.63 -2.44
C -0.15 -0.35 4.13
C 0.14 2.00 -2.57
N 0.23 -0.91 -0.50
C 1.48 -0.12 2.15
O 3.09 -2.73 -2.77
H 2.49 0.20 1.89
H 0.88 2.56 -2.02
H -2.14 0.48 4.22
H 2.01 -0.31 4.20
H 1.57 0.67 -0.93
H -1.08 1.30 3.10
C -1.67 1.95 -4.16
C 0.03 0.63 -2.39
N -1.03 -1.09 1.43
H -2.52 -1.35 2.80
H -1.48 -1.77 0.84
C -0.35 -0.15 0.58
H -0.18 -0.15 5.21
C 0.97 -0.10 -1.45
N 2.14 -2.15 -1.92
C 1.20 0.15 3.61
H 1.39 -1.19 1.94
C -0.93 -0.08 -3.09
O 0.58 0.62 1.32
H -2.74 0.11 1.83
C -1.78 0.57 -3.98
C 1.94 -0.94 -2.23
H -1.02 -1.15 -2.94
C -0.71 2.67 -3.46
H -1.00 0.61 0.14
H -0.63 3.73 -3.59
C -1.99 -0.51 2.35
C -1.36 0.32 3.47
H 0.81 -1.66 -0.15

## O/N=C\[C@H](N[C@H]1NCCCCCO1)c1ccccc1, C14H21N3O2

Rotational constants (GHz): 0.748, 0.200, 0.171

40
C14H21N3O2
C 2.70 3.99 -1.93
H 3.62 5.48 -0.68
H -4.10 -1.85 0.43
C -2.68 -2.88 1.68
H 0.40 -0.75 2.49
H -1.33 -4.47 2.24
H 1.71 2.37 -2.93
H -2.73 -2.14 2.49
O -0.86 -1.49 -0.35
H 2.98 4.49 -2.86
H 2.99 4.33 1.42
C 0.86 0.84 -0.87
C 2.00 2.71 0.43
N 0.45 0.37 0.44
C 3.07 4.55 -0.71
C -3.07 -2.22 0.36
H 1.03 -1.58 0.19
O 0.74 0.02 -3.48
H 0.48 -0.27 -4.35
H -0.31 0.93 0.82
H -2.19 -0.29 0.71
H -1.19 1.53 -1.42
C -0.20 -2.69 2.30
H -2.59 -0.62 -0.98
C 2.71 3.91 0.47
H 1.75 2.20 1.34
H -3.05 -2.97 -0.43
C 1.99 2.80 -1.97
H 1.51 0.08 -1.30
C 0.14 -1.03 0.53
H -3.44 -3.64 1.90
C -2.19 -1.06 -0.06
C -1.30 -3.54 1.67
C 1.63 2.15 -0.79
H -1.03 -3.80 0.65
N -0.43 0.65 -3.02
H -0.33 -2.69 3.38
H 0.77 -3.15 2.10
C -0.32 1.02 -1.80
N -0.22 -1.28 1.90

## C=CC/N=C(\CNC(C)=O)OC, C8H14N2O2

Rotational constants (GHz): 1.216, 0.673, 0.510

26
C8H14N2O2
N 1.71 0.46 0.22
C 0.28 0.73 2.16
O 2.15 -0.88 -1.56
H -2.99 -1.88 -0.54
H 3.81 -2.00 -1.52
C 0.14 0.31 -1.73
H 0.35 0.08 -2.77
H -2.94 -0.92 0.95
H -1.72 1.34 1.91
C -2.08 0.09 -0.69
H -0.16 1.35 -1.66
H 1.47 2.23 1.25
C -3.09 -0.88 -0.13
H -4.09 -0.50 -0.32
C 0.84 1.39 0.93
H 3.98 -0.42 -0.70
N -0.99 -0.48 -1.27
H 0.02 1.79 0.34
C 1.37 0.02 -0.91
H 3.08 -1.72 0.09
C 3.33 -1.28 -0.87
O -2.23 1.30 -0.62
C -1.00 0.80 2.52
H 0.99 0.18 2.77
H -1.35 0.33 3.42
H -0.90 -1.47 -1.25